**Acidities (calculated, isolated molecules, 298.15 K, machine-learned potential, ±2 kJ/mol)**

C=CC(=C)S(C)=O

ion formed: atom; deprotonation enthalpy (kJ/mol)
C=CC(=C)S([CH2-])=O: C; 1557.9

CC(=O)OC(C[N+](=O)[O-])C(=O)NCC(C)(C)C

CC(=O)OC([CH-][N+](=O)[O-])C(=O)NCC(C)(C)C: C; 1406.1
CC(=O)OC(C[N+](=O)[O-])C(=O)[N-]CC(C)(C)C: N; 1435.0
[CH2-]C(=O)OC(C[N+](=O)[O-])C(=O)NCC(C)(C)C: C; 1461.4
CC(=O)O[C-](C[N+](=O)[O-])C(=O)NCC(C)(C)C: C; 1491.9

O=C1OCC1CCO

O=C1OC[C-]1CCO: C; 1508.2
O=C1OCC1CC[O-]: O; 1517.3

C#CN1CCOC(CN)C1

[C-]#CN1CCOC(CN)C1: C; 1574.9
C#CN1CCOC(C[NH-])C1: N; 1625.1

C#Cc1cc(C)cc(C(=O)OC)c1

[C-]#Cc1cc(C)cc(C(=O)OC)c1: C; 1539.4

NC(C(=O)NCBr)[N+](=O)[O-]

N[C-](C(=O)NCBr)[N+](=O)[O-]: C; 1357.5
NC(C(=O)[N-]CBr)[N+](=O)[O-]: N; 1391.6

O=CCC(CF)CC(F)F

O=C[CH-]C(CF)CC(F)F: C; 1459.4

ON=CC(Cl)N(C(=NO)C(F)(F)F)c1nc(F)ns1

[O-]N=C(N(c1nc(F)ns1)C(Cl)C=NO)C(F)(F)F: O; 1329.7
[O-]N=CC(Cl)N(C(=NO)C(F)(F)F)c1nc(F)ns1: O; 1403.6

C#CCC(=O)OC(C=C)C(C)=O

C#C[CH-]C(=O)OC(C=C)C(C)=O: C; 1431.0
C#CCC(=O)O[C-](C=C)C(C)=O: C; 1451.9
C#CCC(=O)OC(C=C)C([CH2-])=O: C; 1493.8
[C-]#CCC(=O)OC(C=C)C(C)=O: C; 1540.3